# Enthalpies of isomers, computed (gas phase, 298.15 K)

## C5H4F6O2S (±0.6 kcal/mol)

isomer	ΔH relative to the lowest isomer listed (kcal/mol)
FC(F)(F)CC(=S)OCOC(F)(F)F	9.4
O=C(CC(F)(F)F)SCOC(F)(F)F	0.0

## C12H14ClN7O3S (±0.3 kcal/mol)

isomer	ΔH relative to the lowest isomer listed (kcal/mol)
N/C=C/[C@]1(Cl)c2nc(N)ccc2C[C@]1(Oc1cn[nH]n1)S(N)(=O)=O	2.9
N/C=C\[C@]1(Cl)c2nc(N)ccc2C[C@]1(Oc1cn[nH]n1)S(N)(=O)=O	0.0
N/C=C/[C@]1(Cl)c2nc(N)ccc2C[C@@]1(Oc1cn[nH]n1)S(N)(=O)=O	6.8
N/C=C\[C@]1(Cl)c2nc(N)ccc2C[C@@]1(Oc1cn[nH]n1)S(N)(=O)=O	1.9

## C7H13F3NOP (±0.2 kcal/mol)

isomer	ΔH relative to the lowest isomer listed (kcal/mol)
CN(/C=C/OC(F)(F)F)CP(C)C	0.0
CN(/C=C\OC(F)(F)F)CP(C)C	1.3

## C13H9NOS (±0.3 kcal/mol)

isomer	ΔH relative to the lowest isomer listed (kcal/mol)
N#Cc1ccc([C@H]2O[C@H]2c2cccs2)cc1	1.0
N#Cc1ccc([C@H]2O[C@@H]2c2cccs2)cc1	0.0

## C7H11NOS (±0.5 kcal/mol)

isomer	ΔH relative to the lowest isomer listed (kcal/mol)
C=CCC[C@](O)(C#N)SC	12.8
CS[C@H](CC=O)CCC#N	0.0
C=C[C@H](S)N/C=C\C(C)=O	9.9

## C6H10O2 (±0.18 kcal/mol)

isomer	ΔH relative to the lowest isomer listed (kcal/mol)
CO/C(=C\O)C1CC1	0.0
CO/C(=C/O)C1CC1	2.0

## C9H18N2OS (±0.2 kcal/mol)

isomer	ΔH relative to the lowest isomer listed (kcal/mol)
CN/C(=C(/C)O)[C@H]1CN[C@@H](SC)C1	0.0
CN/C(=C(\C)O)[C@H]1CN[C@@H](SC)C1	5.2
CN/C(=C(\C)O)[C@H]1CN[C@H](SC)C1	5.7
CN/C(=C(/C)O)[C@H]1CN[C@H](SC)C1	2.0

## C6H7ClO3 (±0.2 kcal/mol)

isomer	ΔH relative to the lowest isomer listed (kcal/mol)
O=C(Cl)/C=C\[C@H](O)[C@H]1CO1	1.4
O=C(Cl)/C=C\[C@H](O)[C@@H]1CO1	2.0
O=C(Cl)/C=C/[C@H](O)[C@@H]1CO1	0.7
O=C(Cl)/C=C/[C@H](O)[C@H]1CO1	0.0